Calculated conformers (gas phase, atoms numbered as in the SMILES, hydrogens last, ±0.4 kJ/mol):

**C=C(CO/C=C\O)c1ccc(F)cc1**

conformer	shape	ΔE (kJ/mol)
1	C1-C2-C3-O4 -133°; C2-C3-O4-C5 65°; C3-O4-C5-C6 -130°; C5-C6-O7-H21 5°; C1-C2-C8-C9 35°	0.0
2	C1-C2-C3-O4 128°; C2-C3-O4-C5 168°; C3-O4-C5-C6 -133°; C5-C6-O7-H21 -1°; C1-C2-C8-C9 150°	3.7
3	C1-C2-C3-O4 -104°; C2-C3-O4-C5 -174°; C3-O4-C5-C6 -146°; C5-C6-O7-H21 1°; C1-C2-C8-C9 -30°	6.1
4	C1-C2-C3-O4 5°; C2-C3-O4-C5 77°; C3-O4-C5-C6 -159°; C5-C6-O7-H21 -2°; C1-C2-C8-C9 143°	6.3

**CN(C)[C@H]1CCCC[C@H]1c1ccccc1**

conformer	shape	ΔE (kJ/mol)
1	C1-N2-C4-C5 63°; C8-C9-C10-C11 -64°; N2 on C4 equatorial; C10 on C9 axial	0.0
2	C1-N2-C4-C5 169°; C8-C9-C10-C11 -168°; N2 on C4 axial; C10 on C9 equatorial	1.2
3	C1-N2-C4-C5 -39°; C8-C9-C10-C11 -135°; N2 on C4 equatorial; C10 on C9 axial	5.3
4	C1-N2-C4-C5 170°; C8-C9-C10-C11 -113°; N2 on C4 equatorial; C10 on C9 axial	5.7
5	C1-N2-C4-C5 84°; C8-C9-C10-C11 -133°; N2 on C4 axial; C10 on C9 equatorial	10.7

**CN(C)[C@H]1CCCC[C@@H]1c1ccccc1**

conformer	shape	ΔE (kJ/mol)
1	C1-N2-C4-C5 69°; C8-C9-C10-C11 112°; N2 on C4 equatorial; C10 on C9 equatorial	0.0
2	C1-N2-C4-C5 -77°; C8-C9-C10-C11 -63°; N2 on C4 equatorial; C10 on C9 equatorial	1.5
3	C1-N2-C4-C5 -147°; C8-C9-C10-C11 -77°; N2 on C4 equatorial; C10 on C9 equatorial	14.5
4	C1-N2-C4-C5 -51°; C8-C9-C10-C11 -48°	23.0